**Tautomers (computed, gas phase, 298.15 K, ±1.9 kJ/mol)**

{"tautomer_a": "OC(=C1CO1)c1ccco1", "tautomer_b": "O=C(c1ccco1)C1CO1", "delta_h_a_to_b_kj_per_mol": -81.0, "delta_g_a_to_b_kj_per_mol": -79.0}